Deprotonation enthalpy by substituent (computed, gas phase, 298.15 K, ±2 kJ/mol):

substituent: molecule; product; deprotonation enthalpy (kJ/mol)
- methylsulfonyl: CS(=O)(=O)CNCC(=O)O; CS(=O)(=O)[CH-]NCC(=O)O; 1490
- carboxy: O=C(O)CNCC(=O)O; O=C(O)[CH-]NCC(=O)O; 1472
- cyano: N#CCNCC(=O)O; N#C[CH-]NCC(=O)O; 1503
- formyl: O=CCNCC(=O)O; O=C[CH-]NCC(=O)O; 1447
- carbamoyl: NC(=O)CNCC(=O)O; NC(=O)[CH-]NCC(=O)O; 1527
- nitro: O=C(O)CNC[N+](=O)[O-]; O=C(O)CN[CH-][N+](=O)[O-]; 1404
- methoxycarbonyl: COC(=O)CNCC(=O)O; COC(=O)[CH-]NCC(=O)O; 1488